Bond dissociation enthalpies of C#Cc1cc(C)no1 (computed, gas phase, 298.15 K, some bonds left out, from a machine-learned potential, ±1.9 kJ/mol):

bond: radicals formed | bond dissociation enthalpy (kJ/mol)
C-C: [C]#C + Cc1c[c]on1 | 602
C-C: C#Cc1c[c]no1 + methyl radical ([CH3]) | 462
C-H: C#Cc1cc([CH2])no1 + hydrogen atom ([H]) | 392